Isomers (calculated, isolated molecules, 298.15 K)

**C16H27FN2O4S (±0.015 eV)**

{"isomer": "CC[C@@](C)(COCF)C[C@H](C)N1C[C@H]2[C@@H]1SCC[C@]2(C=O)[N+](=O)[O-]", "enthalpy_above_the_lowest_of_these_ev": 0.101}
{"isomer": "CC[C@@](C)(COCF)C[C@H](C)N1C[C@@H]2[C@H]1SCC[C@@]2(C=O)[N+](=O)[O-]", "enthalpy_above_the_lowest_of_these_ev": 0.000}
{"isomer": "CC[C@@](C)(COCF)C[C@@H](C)N1C[C@@H]2[C@H]1SCC[C@]2(C=O)[N+](=O)[O-]", "enthalpy_above_the_lowest_of_these_ev": 0.058}
{"isomer": "CC[C@@](C)(COCF)C[C@@H](C)N1C[C@@H]2[C@@H]1SCC[C@]2(C=O)[N+](=O)[O-]", "enthalpy_above_the_lowest_of_these_ev": 0.297}

**C5H9NO3S (±0.009 eV)**

{"isomer": "C[S@@](=O)[C@@H]1COC(=O)[C@@H]1N", "enthalpy_above_the_lowest_of_these_ev": 0.064}
{"isomer": "C[S@@](=O)[C@H]1COC(=O)[C@H]1N", "enthalpy_above_the_lowest_of_these_ev": 0.034}
{"isomer": "C[S@@](=O)[C@@H]1COC(=O)[C@H]1N", "enthalpy_above_the_lowest_of_these_ev": 0.027}
{"isomer": "C[S@@](=O)[C@H]1COC(=O)[C@@H]1N", "enthalpy_above_the_lowest_of_these_ev": 0.000}

**C7H9FN2 (±0.02 eV)**

{"isomer": "CNc1ccc(N)c(F)c1", "enthalpy_above_the_lowest_of_these_ev": 0.088}
{"isomer": "CNc1ccc(F)cc1N", "enthalpy_above_the_lowest_of_these_ev": 0.000}

**C7H13OPS (±0.02 eV)**

{"isomer": "CC(=O)CCC(=S)P(C)C", "enthalpy_above_the_lowest_of_these_ev": 0.000}
{"isomer": "C=C(/C=C/P(C)C)[S@@](C)=O", "enthalpy_above_the_lowest_of_these_ev": 1.424}
{"isomer": "CP(C)C1=C[C@@H]([S@@](C)=O)C1", "enthalpy_above_the_lowest_of_these_ev": 1.768}
{"isomer": "CP(C)[C@@H]1C=C([S@@](C)=O)C1", "enthalpy_above_the_lowest_of_these_ev": 1.938}
{"isomer": "C=C[C@@H](O)S/C=C/P(C)C", "enthalpy_above_the_lowest_of_these_ev": 0.998}

**C10H19NOSi (±0.02 eV)**

{"isomer": "C[Si](C)(C)CC(=O)/N=C/C1CCC1", "enthalpy_above_the_lowest_of_these_ev": 0.720}
{"isomer": "C#CCCC(=O)N(C)C[Si](C)(C)C", "enthalpy_above_the_lowest_of_these_ev": 1.421}
{"isomer": "C[Si](C)(C)[C@@H]1C(=O)N[C@H]1C1CCC1", "enthalpy_above_the_lowest_of_these_ev": 0.621}
{"isomer": "CC#CC/C(=N\\C[Si](C)(C)C)OC", "enthalpy_above_the_lowest_of_these_ev": 2.020}
{"isomer": "C#CCCN(C)C(=O)C[Si](C)(C)C", "enthalpy_above_the_lowest_of_these_ev": 1.184}
{"isomer": "C#CCC/C(=N\\C[Si](C)(C)C)OC", "enthalpy_above_the_lowest_of_these_ev": 2.153}
{"isomer": "C=C[C@@H](N/C=C/[Si](C)(C)C)C(C)=O", "enthalpy_above_the_lowest_of_these_ev": 0.920}
{"isomer": "CC(C)(C[Si](C)(C)C)c1cnco1", "enthalpy_above_the_lowest_of_these_ev": 0.000}
{"isomer": "CC#CCC(=O)N(C)C[Si](C)(C)C", "enthalpy_above_the_lowest_of_these_ev": 1.308}
{"isomer": "C[Si](C)(C)/C=N\\C(=O)CC1CCC1", "enthalpy_above_the_lowest_of_these_ev": 1.105}
{"isomer": "C#CCC/N=C(\\C[Si](C)(C)C)OC", "enthalpy_above_the_lowest_of_these_ev": 1.926}
{"isomer": "CC(=O)N/C=C\\[C@@H]1C[C@H]1[Si](C)(C)C", "enthalpy_above_the_lowest_of_these_ev": 0.497}

**C15H12ClF (±0.012 eV)**

{"isomer": "FCc1cccc(/C=C/c2ccc(Cl)cc2)c1", "enthalpy_above_the_lowest_of_these_ev": 0.000}
{"isomer": "FCc1cccc(/C=C\\c2ccc(Cl)cc2)c1", "enthalpy_above_the_lowest_of_these_ev": 0.123}

**C8H10OS2 (±0.02 eV)**

{"isomer": "CSCOc1cccc(S)c1", "enthalpy_above_the_lowest_of_these_ev": 0.558}
{"isomer": "OCSSCc1ccccc1", "enthalpy_above_the_lowest_of_these_ev": 0.000}
{"isomer": "COCC(=S)Cc1cccs1", "enthalpy_above_the_lowest_of_these_ev": 1.360}
{"isomer": "CS[C@@H](C=O)Cc1cccs1", "enthalpy_above_the_lowest_of_these_ev": 0.543}

**C15H22ClN3O3 (±0.014 eV)**

{"isomer": "CC(C)(C)[C@@H]1COC[C@@]1(Cl)NC(=O)Nc1cnccc1CO", "enthalpy_above_the_lowest_of_these_ev": 0.000}
{"isomer": "CC(C)(C)[C@@H]1COC[C@]1(Cl)NC(=O)Nc1cnccc1CO", "enthalpy_above_the_lowest_of_these_ev": 0.047}